# Bond strengths, computed (isolated molecules, 298.15 K, from a machine-learned potential, ±0.5 kcal/mol)

## C=CC=CC(=C)CO

{"bond": "C-C", "radicals_formed": "[CH]=C + [CH]=CC(=C)CO", "bond_dissociation_enthalpy_kcal_per_mol": 116.5}
{"bond": "C-C", "radicals_formed": "[CH]=CC=C + C=[C]CO", "bond_dissociation_enthalpy_kcal_per_mol": 115.8}
{"bond": "C-C", "radicals_formed": "C=[C]C=CC=C + [CH2]O", "bond_dissociation_enthalpy_kcal_per_mol": 82.7}
{"bond": "C-O", "radicals_formed": "[CH2]C(=C)C=CC=C + [OH]", "bond_dissociation_enthalpy_kcal_per_mol": 82.1}
{"bond": "C-H", "radicals_formed": "[CH]=CC=CC(=C)CO + [H]", "bond_dissociation_enthalpy_kcal_per_mol": 112.0}
{"bond": "C-H", "radicals_formed": "C=[C]C=CC(=C)CO + [H]", "bond_dissociation_enthalpy_kcal_per_mol": 96.6}
{"bond": "C-H", "radicals_formed": "C=C[C]=CC(=C)CO + [H]", "bond_dissociation_enthalpy_kcal_per_mol": 102.9}
{"bond": "C-H", "radicals_formed": "C=CC=[C]C(=C)CO + [H]", "bond_dissociation_enthalpy_kcal_per_mol": 104.3}
{"bond": "C-H", "radicals_formed": "[CH]=C(C=CC=C)CO + [H]", "bond_dissociation_enthalpy_kcal_per_mol": 112.5}
{"bond": "C-H", "radicals_formed": "C=CC=CC(=C)[CH]O + [H]", "bond_dissociation_enthalpy_kcal_per_mol": 83.4}
{"bond": "O-H", "radicals_formed": "C=CC=CC(=C)C[O] + [H]", "bond_dissociation_enthalpy_kcal_per_mol": 105.2}

## NCNC(=O)C(N)CF

{"bond": "C-N", "radicals_formed": "[NH2] + [CH2]NC(=O)C(N)CF", "bond_dissociation_enthalpy_kcal_per_mol": 82.4}
{"bond": "C-N", "radicals_formed": "[CH2]N + [NH]C(=O)C(N)CF", "bond_dissociation_enthalpy_kcal_per_mol": 95.5}
{"bond": "C-N", "radicals_formed": "[NH]CN + NC([C]=O)CF", "bond_dissociation_enthalpy_kcal_per_mol": 99.2}
{"bond": "C-C", "radicals_formed": "NCN[C]=O + N[CH]CF", "bond_dissociation_enthalpy_kcal_per_mol": 81.2}
{"bond": "C-N", "radicals_formed": "NCNC(=O)[CH]CF + [NH2]", "bond_dissociation_enthalpy_kcal_per_mol": 84.7}
{"bond": "C-C", "radicals_formed": "N[CH]C(=O)NCN + [CH2]F", "bond_dissociation_enthalpy_kcal_per_mol": 80.0}
{"bond": "C-F", "radicals_formed": "[CH2]C(N)C(=O)NCN + [F]", "bond_dissociation_enthalpy_kcal_per_mol": 113.5}
{"bond": "N-H", "radicals_formed": "[NH]CNC(=O)C(N)CF + [H]", "bond_dissociation_enthalpy_kcal_per_mol": 102.3}
{"bond": "C-H", "radicals_formed": "N[CH]NC(=O)C(N)CF + [H]", "bond_dissociation_enthalpy_kcal_per_mol": 93.5}
{"bond": "N-H", "radicals_formed": "NC[N]C(=O)C(N)CF + [H]", "bond_dissociation_enthalpy_kcal_per_mol": 111.5}
{"bond": "C-H", "radicals_formed": "NCNC(=O)[C](N)CF + [H]", "bond_dissociation_enthalpy_kcal_per_mol": 87.9}
{"bond": "N-H", "radicals_formed": "[NH]C(CF)C(=O)NCN + [H]", "bond_dissociation_enthalpy_kcal_per_mol": 100.8}
{"bond": "C-H", "radicals_formed": "NCNC(=O)C(N)[CH]F + [H]", "bond_dissociation_enthalpy_kcal_per_mol": 100.3}

## C=CC(=C)C=C[SiH3]

{"bond": "C-C", "radicals_formed": "[CH]=C + C=[C]C=C[SiH3]", "bond_dissociation_enthalpy_kcal_per_mol": 102.4}
{"bond": "C-C", "radicals_formed": "C=[C]C=C + [CH]=C[SiH3]", "bond_dissociation_enthalpy_kcal_per_mol": 101.2}
{"bond": "C-Si", "radicals_formed": "[CH]=CC(=C)C=C + [SiH3]", "bond_dissociation_enthalpy_kcal_per_mol": 98.2}
{"bond": "C-H", "radicals_formed": "[CH]=CC(=C)C=C[SiH3] + [H]", "bond_dissociation_enthalpy_kcal_per_mol": 111.9}
{"bond": "C-H", "radicals_formed": "C=[C]C(=C)C=C[SiH3] + [H]", "bond_dissociation_enthalpy_kcal_per_mol": 100.7}
{"bond": "C-H", "radicals_formed": "[CH]=C(C=C)C=C[SiH3] + [H]", "bond_dissociation_enthalpy_kcal_per_mol": 112.9}
{"bond": "C-H", "radicals_formed": "C=CC(=C)[C]=C[SiH3] + [H]", "bond_dissociation_enthalpy_kcal_per_mol": 98.7}
{"bond": "C-H", "radicals_formed": "C=CC(=C)C=[C][SiH3] + [H]", "bond_dissociation_enthalpy_kcal_per_mol": 104.1}
{"bond": "Si-H", "radicals_formed": "C=CC(=C)C=C[SiH2] + [H]", "bond_dissociation_enthalpy_kcal_per_mol": 90.0}